## Calculated reaction enthalpies from bond strengths (gas phase, 298.15 K, bond dissociation enthalpies in kJ/mol, ±2 kJ/mol)

CC(C)(C)C=CO + Br -> CC(C)(C)C=CBr + O
Broken: C-O in CC(C)(C)C=CO 452.0, Br-H in Br 364.7
Formed: C-Br in CC(C)(C)C=CBr 335.2, O-H in O 496.4
ΔH = 816.7 - 831.6 = -14.9 kJ/mol

CSc1cc2cccc(CO)c2[nH]1 + CCl -> C + CSc1cc2cc(Cl)cc(CO)c2[nH]1
Broken: H-C in CSc1cc2cccc(CO)c2[nH]1 473.1, C-Cl in CCl 349.7
Formed: H-C in C 438.0, C-Cl in CSc1cc2cc(Cl)cc(CO)c2[nH]1 406.6
ΔH = 822.8 - 844.6 = -21.8 kJ/mol

Cc1nnncc1C=O + N -> NC=O + Cc1ccnnn1
Broken: C-C in Cc1nnncc1C=O 389.7, N-H in N 448.6
Formed: C-N in NC=O 416.0, C-H in Cc1ccnnn1 463.0
ΔH = 838.3 - 879.0 = -40.7 kJ/mol